Bond strengths, computed (isolated molecules, 298.15 K, ±2 kJ/mol):

CCC(C#N)CCCO:

| bond | radicals formed | bond dissociation enthalpy (kJ/mol) |
| --- | --- | --- |
| C-C | ethyl radical ([CH2]C) + N#C[CH]CCCO | 340.7 |
| C-C | CC[CH]C#N + [CH2]CCO | 345.2 |
| C-C | [CH2]CC(C#N)CC + [CH2]O | 364.6 |
| C-H | CC[C](C#N)CCCO + hydrogen atom ([H]) | 380.4 |
| C-C | methyl radical ([CH3]) + [CH2]C(C#N)CCCO | 383.2 |
| C-C | [CH2]C(C#N)CC + [CH2]CO | 383.5 |
| C-O | [CH2]CCC(C#N)CC + hydroxyl radical ([OH]) | 395.1 |
| C-H | CCC(C#N)CC[CH]O + hydrogen atom ([H]) | 398.2 |
| C-H | CCC(C#N)[CH]CCO + hydrogen atom ([H]) | 415.3 |
| C-H | CCC(C#N)C[CH]CO + hydrogen atom ([H]) | 416.5 |
| C-H | C[CH]C(C#N)CCCO + hydrogen atom ([H]) | 418.6 |
| C-H | [CH2]CC(C#N)CCCO + hydrogen atom ([H]) | 427.8 |
| O-H | CCC(C#N)CCC[O] + hydrogen atom ([H]) | 442.0 |
| C-C | CC[CH]CCCO + [C]#N | 508.1 |

O=[N+]([O-])c1cc(CO)ccn1:

| bond | radicals formed | bond dissociation enthalpy (kJ/mol) |
| --- | --- | --- |
| C-N | O=[N+][O-] + OCc1c[c]ncc1 | 278.9 |
| C-H | O=[N+]([O-])c1cc([CH]O)ccn1 + hydrogen atom ([H]) | 343.6 |
| C-O | [CH2]c1ccnc([N+](=O)[O-])c1 + hydroxyl radical ([OH]) | 343.8 |
| C-C | O=[N+]([O-])c1c[c]ccn1 + [CH2]O | 419.2 |
| O-H | [O]Cc1ccnc([N+](=O)[O-])c1 + hydrogen atom ([H]) | 441.6 |
| C-H | O=[N+]([O-])c1cc(CO)c[c]n1 + hydrogen atom ([H]) | 455.5 |
| C-H | O=[N+]([O-])c1cc(CO)[c]cn1 + hydrogen atom ([H]) | 479.2 |
| C-H | O=[N+]([O-])c1[c]c(CO)ccn1 + hydrogen atom ([H]) | 481.1 |

fluoromethylcyclopropane (FCC1CC1):

| bond | radicals formed | bond dissociation enthalpy (kJ/mol) |
| --- | --- | --- |
| C-H | F[CH]C1CC1 + hydrogen atom ([H]) | 409.6 |
| C-C | [CH2]F + [CH]1CC1 | 422.9 |
| C-H | FC[C]1CC1 + hydrogen atom ([H]) | 451.1 |
| C-H | FCC1[CH]C1 + hydrogen atom ([H]) | 456.9 |
| C-F | fluorine atom ([F]) + [CH2]C1CC1 | 461.6 |

Cc1nnncc1S(=O)(=O)NC1CC2CCCCC21:

| bond | radicals formed | bond dissociation enthalpy (kJ/mol) |
| --- | --- | --- |
| N-S | Cc1nnncc1[S](=O)=O + [NH]C1CC2CCCCC12 | 326.3 |
| C-S | Cc1[c]cnnn1 + O=[S](=O)NC1CC2CCCCC21 | 336.9 |
| C-H | [CH2]c1nnncc1S(=O)(=O)NC1CC2CCCCC21 + hydrogen atom ([H]) | 385.4 |
| C-N | Cc1nnncc1S([NH])(=O)=O + [CH]1CC2CCCCC12 | 402.6 |
| C-H | Cc1nnncc1S(=O)(=O)NC1CC2CCC[CH]C21 + hydrogen atom ([H]) | 405.2 |
| C-H | Cc1nnncc1S(=O)(=O)NC1CC2[CH]CCCC21 + hydrogen atom ([H]) | 406.3 |
| C-H | Cc1nnncc1S(=O)(=O)N[C]1CC2CCCCC12 + hydrogen atom ([H]) | 407.3 |
| C-H | Cc1nnncc1S(=O)(=O)NC1CC2C[CH]CCC21 + hydrogen atom ([H]) | 413.9 |
| C-H | Cc1nnncc1S(=O)(=O)NC1C[C]2CCCCC21 + hydrogen atom ([H]) | 414.2 |
| C-H | Cc1nnncc1S(=O)(=O)NC1CC2CC[CH]CC21 + hydrogen atom ([H]) | 417.3 |
| C-H | Cc1nnncc1S(=O)(=O)NC1CC2CCCC[C]21 + hydrogen atom ([H]) | 419.6 |
| C-H | Cc1nnncc1S(=O)(=O)NC1[CH]C2CCCCC21 + hydrogen atom ([H]) | 425.2 |
| N-H | Cc1nnncc1S(=O)(=O)[N]C1CC2CCCCC21 + hydrogen atom ([H]) | 428.3 |
| C-C | methyl radical ([CH3]) + O=S(=O)(NC1CC2CCCCC21)c1[c]nnnc1 | 430.7 |
| C-H | Cc1nnn[c]c1S(=O)(=O)NC1CC2CCCCC21 + hydrogen atom ([H]) | 459.3 |

C=CCCC(=O)SCN(C)C:

| bond | radicals formed | bond dissociation enthalpy (kJ/mol) |
| --- | --- | --- |
| C-C | allyl radical ([CH2]C=C) + [CH2]C(=O)SCN(C)C | 283.4 |
| C-S | C=CCCC(=O)[S] + [CH2]N(C)C | 290.4 |
| C-S | C=CCC[C]=O + CN(C)C[S] | 307.7 |
| C-N | [CH2]SC(=O)CCC=C + C[N]C | 308.4 |
| C-N | C=CCCC(=O)SC[N]C + methyl radical ([CH3]) | 333.6 |
| C-C | [CH2]CC=C + CN(C)CS[C]=O | 336.3 |
| C-H | C=C[CH]CC(=O)SCN(C)C + hydrogen atom ([H]) | 362.3 |
| C-H | C=CCCC(=O)S[CH]N(C)C + hydrogen atom ([H]) | 377.0 |
| C-H | [CH2]N(C)CSC(=O)CCC=C + hydrogen atom ([H]) | 377.9 |
| C-H | C=CC[CH]C(=O)SCN(C)C + hydrogen atom ([H]) | 387.7 |
| C-C | vinyl radical ([CH]=C) + [CH2]CC(=O)SCN(C)C | 411.7 |
| C-H | C=[C]CCC(=O)SCN(C)C + hydrogen atom ([H]) | 441.9 |
| C-H | [CH]=CCCC(=O)SCN(C)C + hydrogen atom ([H]) | 464.6 |

Cc1ccc(CC(C)OC(=O)CCN)cc1:

| bond | radicals formed | bond dissociation enthalpy (kJ/mol) |
| --- | --- | --- |
| C-C | [CH2]c1ccc(C)cc1 + C[CH]OC(=O)CCN | 327.6 |
| C-C | [CH2]C(=O)OC(C)Cc1ccc(C)cc1 + [CH2]N | 338.6 |
| C-N | [CH2]CC(=O)OC(C)Cc1ccc(C)cc1 + amino radical ([NH2]) | 366.9 |
| C-H | [CH2]c1ccc(CC(C)OC(=O)CCN)cc1 + hydrogen atom ([H]) | 376.8 |
| C-H | Cc1ccc([CH]C(C)OC(=O)CCN)cc1 + hydrogen atom ([H]) | 378.0 |
| C-C | Cc1ccc(C[CH]OC(=O)CCN)cc1 + methyl radical ([CH3]) | 383.0 |
| C-H | Cc1ccc(CC(C)OC(=O)C[CH]N)cc1 + hydrogen atom ([H]) | 388.0 |
| C-O | C[CH]Cc1ccc(C)cc1 + NCCC([O])=O | 389.8 |
| C-H | Cc1ccc(CC(C)OC(=O)[CH]CN)cc1 + hydrogen atom ([H]) | 398.3 |
| C-C | Cc1ccc(CC(C)O[C]=O)cc1 + [CH2]CN | 399.5 |
| C-H | C[C](Cc1ccc(C)cc1)OC(=O)CCN + hydrogen atom ([H]) | 417.4 |
| N-H | Cc1ccc(CC(C)OC(=O)CC[NH])cc1 + hydrogen atom ([H]) | 420.8 |
| C-O | Cc1ccc(CC(C)[O])cc1 + NCC[C]=O | 429.9 |
| C-H | [CH2]C(Cc1ccc(C)cc1)OC(=O)CCN + hydrogen atom ([H]) | 431.4 |
| C-C | methyl radical ([CH3]) + CC(Cc1cc[c]cc1)OC(=O)CCN | 435.2 |
| C-C | Cc1cc[c]cc1 + [CH2]C(C)OC(=O)CCN | 441.2 |
| C-H | Cc1c[c]c(CC(C)OC(=O)CCN)cc1 + hydrogen atom ([H]) | 470.7 |
| C-H | Cc1[c]cc(CC(C)OC(=O)CCN)cc1 + hydrogen atom ([H]) | 471.1 |

NC(=O)CC=NC[N+](=O)[O-]:

| bond | radicals formed | bond dissociation enthalpy (kJ/mol) |
| --- | --- | --- |
| C-N | [CH2]N=CCC(N)=O + O=[N+][O-] | 201.8 |
| C-N | [N]=CCC(N)=O + [CH2][N+](=O)[O-] | 318.6 |
| C-C | N[C]=O + [CH2]C=NC[N+](=O)[O-] | 327.9 |
| C-H | NC(=O)CC=N[CH][N+](=O)[O-] + hydrogen atom ([H]) | 368.6 |
| C-H | NC(=O)[CH]C=NC[N+](=O)[O-] + hydrogen atom ([H]) | 369.5 |
| C-C | [CH2]C(N)=O + [CH]=NC[N+](=O)[O-] | 379.7 |
| C-H | NC(=O)C[C]=NC[N+](=O)[O-] + hydrogen atom ([H]) | 412.4 |
| C-N | amino radical ([NH2]) + O=[C]CC=NC[N+](=O)[O-] | 426.5 |
| N-H | [NH]C(=O)CC=NC[N+](=O)[O-] + hydrogen atom ([H]) | 481.1 |